Heats of reaction (calculated, gas phase, 298.15 K, ±0.8 kcal/mol)

{"reaction": "CSc1cnc([N+](=O)[O-])c(CN)c1 + O = CSc1cncc(CN)c1 + O[N+](=O)[O-]", "type": "reverse of the nitration of the aromatic ring with nitric acid", "reaction_enthalpy_kcal_per_mol": 28.3}
{"reaction": "CN + CSc1cncc(C)c1 = CSc1cncc(CN)c1 + C", "type": "reverse of the exchange of groups with methane", "reaction_enthalpy_kcal_per_mol": -4.3}
{"reaction": "CSc1cncc(Cc2ccccc2Cl)c1 + Cl = CSc1cncc(Cc2ccccc2)c1 + ClCl", "type": "reverse of the chlorination of the aromatic ring", "reaction_enthalpy_kcal_per_mol": 29.8}
{"reaction": "CSc1cncc(C)c1 + Cc1ccccc1 = CSc1cncc(Cc2ccccc2)c1 + C", "type": "reverse of the exchange of groups with methane", "reaction_enthalpy_kcal_per_mol": -2.9}
{"reaction": "CSc1cncc(Cl)c1Cl + Cl = CSc1cncc(Cl)c1 + ClCl", "type": "reverse of the chlorination of the aromatic ring", "reaction_enthalpy_kcal_per_mol": 25.9}
{"reaction": "CSc1cnc(Cl)c(Cl)c1 + Cl = CSc1cncc(Cl)c1 + ClCl", "type": "reverse of the chlorination of the aromatic ring", "reaction_enthalpy_kcal_per_mol": 28.4}
{"reaction": "CSc1cnc([N+](=O)[O-])c(F)c1 + O = CSc1cncc(F)c1 + O[N+](=O)[O-]", "type": "reverse of the nitration of the aromatic ring with nitric acid", "reaction_enthalpy_kcal_per_mol": 23.1}
{"reaction": "CSc1cnc(Cl)c(F)c1 + Cl = CSc1cncc(F)c1 + ClCl", "type": "reverse of the chlorination of the aromatic ring", "reaction_enthalpy_kcal_per_mol": 28.4}
{"reaction": "CSc1cc(N(C)C)cnc1[N+](=O)[O-] + O = CSc1cncc(N(C)C)c1 + O[N+](=O)[O-]", "type": "reverse of the nitration of the aromatic ring with nitric acid", "reaction_enthalpy_kcal_per_mol": 27.5}
{"reaction": "CSc1cncc(N(C)C)c1[N+](=O)[O-] + O = CSc1cncc(N(C)C)c1 + O[N+](=O)[O-]", "type": "reverse of the nitration of the aromatic ring with nitric acid", "reaction_enthalpy_kcal_per_mol": 22.6}
{"reaction": "CSc1cncc(NC(C)=O)c1Cl + Cl = CSc1cncc(NC(C)=O)c1 + ClCl", "type": "reverse of the chlorination of the aromatic ring", "reaction_enthalpy_kcal_per_mol": 27.0}
{"reaction": "CSc1cncc(NC(=O)CCl)c1 + Cl = CSc1cncc(NC(C)=O)c1 + ClCl", "type": "reverse of the chlorination of a saturated carbon", "reaction_enthalpy_kcal_per_mol": 26.6}